Calculated positions (Å) and forces (eV/Å, ±0.009), a distorted molecule. Atoms in the order of the SMILES, hydrogens last

# C[C@@H]1COCO1

Energy above the relaxed shape: 3.170 eV

14
positions, forces
C -0.685 1.204 -1.245 -3.248 -2.018 3.076
C -0.002 0.601 -0.037 -3.116 -6.705 -3.391
C 0.873 -0.654 -0.489 2.770 2.920 1.158
O 0.849 -1.418 0.718 2.303 -1.858 -1.213
C 0.020 -1.055 1.714 -0.905 5.708 -1.052
O -0.923 -0.033 0.915 1.039 -0.972 0.661
H 0.012 1.730 -1.737 2.733 0.897 -2.852
H -1.319 0.340 -1.758 1.301 2.498 0.777
H -1.198 2.081 -0.820 -1.207 -0.685 -0.392
H 0.514 1.163 0.542 3.809 4.329 3.022
H 0.542 -1.196 -1.398 -0.005 0.136 0.898
H 2.161 -0.218 -0.748 -3.821 -1.442 0.836
H -0.623 -1.859 1.955 -0.475 -0.552 0.883
H 0.514 -0.354 2.640 -1.176 -2.259 -2.411

Bond to hydrogen, length, relaxed length, force on H away from its neighbour:
C1–H7 1.002 1.090 3.771
C1–H8 1.188 1.088 -2.846
C1–H9 1.101 1.088 -0.135
C2–H10 0.958 1.098 6.419
C3–H11 1.109 1.091 -0.801
C3–H12 1.384 1.089 -4.166
C5–H13 1.057 1.086 0.910
C5–H14 1.262 1.097 -3.484